# Computed conformers of CC(C)[C@H](c1nc(OCO)nc2c1COCC2)C1CCCC1 (isolated molecules, atoms numbered as in the SMILES, hydrogens last, machine-learned potential, ±0.4 kJ/mol)

| conformer | shape | relative energy (kJ/mol) |
| --- | --- | --- |
| 1 | C1-C2-C4-C5 68°; C2-C4-C5-N6 -74°; N6-C7-O8-C9 6°; C7-O8-C9-O10 -69°; O8-C9-O10-H33 71°; hydrogen bond O10-H···N6 2.13 Å | 0.0 |
| 2 | C1-C2-C4-C5 70°; C2-C4-C5-N6 -71°; N6-C7-O8-C9 -174°; C7-O8-C9-O10 -69°; O8-C9-O10-H33 72°; hydrogen bond O10-H···N11 2.14 Å | 0.4 |
| 3 | C1-C2-C4-C5 69°; C2-C4-C5-N6 -72°; N6-C7-O8-C9 174°; C7-O8-C9-O10 69°; O8-C9-O10-H33 -72°; hydrogen bond O10-H···N11 2.15 Å | 0.5 |
| 4 | C1-C2-C4-C5 -153°; C2-C4-C5-N6 -90°; N6-C7-O8-C9 -9°; C7-O8-C9-O10 70°; O8-C9-O10-H33 -71°; hydrogen bond O10-H···N6 2.13 Å | 7.8 |
| 5 | C1-C2-C4-C5 -62°; C2-C4-C5-N6 -45°; N6-C7-O8-C9 -174°; C7-O8-C9-O10 -69°; O8-C9-O10-H33 71°; hydrogen bond O10-H···N11 2.13 Å | 12.1 |